**Molecules in contact, computed (gas phase, best geometry found, against the relaxed molecules far apart, ±0.4 kJ/mol)**

{"pair": "CSCC=O with C#C (acetylene)", "binding_energy_kj_per_mol": 17}
{"pair": "C[C@@H](C#N)CCl with OC=O", "binding_energy_kj_per_mol": 38}
{"pair": "N#CNC(N)=S with Oc1ccccc1 (phenol)", "binding_energy_kj_per_mol": 41}
{"pair": "C[O-] (methoxide) with c1ccc2ccccc2c1 (naphthalene)", "binding_energy_kj_per_mol": 78}

15
CSCC=O and C#C, binding energy 17 kJ/mol
C -0.850 -1.281 0.969
S -1.727 0.240 1.377
C -0.900 1.366 0.226
C -1.344 0.978 -1.151
O -0.645 0.387 -1.943
H -0.991 -1.550 -0.075
H -1.278 -2.058 1.599
H 0.211 -1.180 1.183
H 0.181 1.305 0.331
H -1.254 2.365 0.478
H -2.396 1.205 -1.388
C 3.219 -0.524 -0.032
C 2.285 -0.369 -0.777
H 4.049 -0.663 0.616
H 1.442 -0.220 -1.414

17
C[C@@H](C#N)CCl and OC=O, binding energy 38 kJ/mol
C 0.230 -0.550 2.429
C 0.171 -0.017 0.999
C -0.100 -1.108 0.059
N -0.324 -1.957 -0.693
C -0.899 1.054 0.794
Cl -0.530 2.492 1.775
H 0.472 0.262 3.109
H 0.989 -1.324 2.519
H -0.731 -0.973 2.717
H 1.134 0.408 0.710
H -0.925 1.369 -0.243
H -1.875 0.691 1.105
O 0.288 -0.960 -3.374
C 0.595 0.313 -3.168
O 0.588 0.880 -2.104
H 0.056 -1.377 -2.522
H 0.862 0.798 -4.111

22
N#CNC(N)=S and Oc1ccccc1, binding energy 41 kJ/mol
N 2.713 -0.226 -1.177
C 2.916 0.622 -0.410
N 3.096 1.563 0.514
C 2.427 1.597 1.742
N 1.536 0.624 1.930
S 2.789 2.794 2.813
H 3.774 2.292 0.368
H 1.303 -0.097 1.254
H 1.042 0.639 2.803
O 0.526 -1.543 0.144
C -0.682 -1.115 -0.344
C -0.822 -0.641 -1.644
C -2.071 -0.212 -2.081
C -3.169 -0.250 -1.230
C -3.013 -0.724 0.069
C -1.772 -1.159 0.517
H 1.184 -1.495 -0.561
H 0.038 -0.606 -2.299
H -2.180 0.155 -3.091
H -4.136 0.085 -1.574
H -3.861 -0.762 0.737
H -1.639 -1.542 1.519